# Electron affinities of radicals (computed, gas phase, 298.15 K, ±0.02 eV)

radical: anion; electron affinity (eV)
- [C]#Cc1ccccc1C(=O)OC: [C-]#Cc1ccccc1C(=O)OC; 3.365
- [C]#Cc1ccccc1C(C)(C)C: [C-]#Cc1ccccc1C(C)(C)C; 3.259